**Heats of reaction, computed (isolated molecules, 298.15 K, ±0.5 to 1 kcal/mol)**

reaction                                                                                                             type                                             heat of reaction (kcal/mol)  ΔG (kcal/mol)
C=Cc1cccc(NC(=O)CO)c1 + C=CC=C (1,3-butadiene) ⇌ O=C(CO)Nc1cccc(C2CC=CCC2)c1                                         Diels-Alder reaction with 1,3-butadiene          -37.7                        -22.6
C=Cc1cccc(NC(=O)CO)c1 + O (water) ⇌ O=C(CO)Nc1cccc(CCO)c1                                                            addition of water to the C=C bond                -7.2                         4.3
C=Cc1cccc(NC(=O)CO)c1 + O (water) ⇌ CC(O)c1cccc(NC(=O)CO)c1                                                          addition of water to the C=C bond                -9.8                         1.6
C=Cc1cccc(NC(=O)CO)c1 + [H][H] (hydrogen) ⇌ CCc1cccc(NC(=O)CO)c1                                                     hydrogenation of the C=C bond                    -28.3                        -19.6
C=Cc1cccc(NC(=O)CO)c1 + C (methane) ⇌ C=Cc1cccc(NC=O)c1 + CCO (ethanol)                                              exchange of groups with methane                  9.2                          7.2
C=Cc1cccc(NC(=O)CO)c1 + ClCl (chlorine) ⇌ C=Cc1ccc(Cl)c(NC(=O)CO)c1 + Cl (hydrogen chloride)                         chlorination of the aromatic ring                -29.9                        -29.2
C=Cc1cccc(NC(=O)CO)c1 + Br (hydrogen bromide) ⇌ O=C(CO)Nc1cccc(CCBr)c1                                               addition of hydrogen bromide to the C=C bond     -14.9                        -4.0
C=Cc1cccc(NC(=O)CO)c1 + Br (hydrogen bromide) ⇌ CC(Br)c1cccc(NC(=O)CO)c1                                             addition of hydrogen bromide to the C=C bond     -16.2                        -5.4
CS(=O)(=O)C1CCN(c2ccccc2)CC1 + ClCl (chlorine) ⇌ CS(=O)(=O)C1CCN(c2ccc(Cl)cc2)CC1 + Cl (hydrogen chloride)           chlorination of the aromatic ring                -29.1                        -28.6
CS(=O)(=O)C1CCN(c2ccccc2)CC1 + ClCl (chlorine) ⇌ CS(=O)(=O)C1(Cl)CCN(c2ccccc2)CC1 + Cl (hydrogen chloride)           chlorination of a saturated carbon               -28.6                        -27.6
CS(=O)(=O)C1CCN(c2ccccc2)CC1 + O[N+](=O)[O-] (nitric acid) ⇌ CS(=O)(=O)C1CCN(c2ccc([N+](=O)[O-])cc2)CC1 + O (water)  nitration of the aromatic ring with nitric acid  -31.5                        -30.0
CS(=O)(=O)C1CCN(c2ccccc2)CC1 + O[N+](=O)[O-] (nitric acid) ⇌ CS(=O)(=O)C1CCN(c2cccc([N+](=O)[O-])c2)CC1 + O (water)  nitration of the aromatic ring with nitric acid  -30.8                        -29.3
CS(=O)(=O)C1CCN(c2ccccc2)CC1 + ClCl (chlorine) ⇌ CS(=O)(=O)C1CCN(c2ccccc2)CC1Cl + Cl (hydrogen chloride)             chlorination of a saturated carbon               -26.6                        -25.7
CS(=O)(=O)C1CCN(c2ccccc2)CC1 + ClCl (chlorine) ⇌ CS(=O)(=O)C1CCN(c2cccc(Cl)c2)CC1 + Cl (hydrogen chloride)           chlorination of the aromatic ring                -29.6                        -29.0
CC(CO)CCCl ⇌ C=C(C)CCCl + O (water)                                                                                  loss of water                                    6.8                          -4.4
CC(CO)CCCl ⇌ CC(C=O)CCCl + [H][H] (hydrogen)                                                                         loss of hydrogen from the alcohol                16.2                         7.5
CC(CO)CCCl + ClCl (chlorine) ⇌ CC(CO)C(Cl)CCl + Cl (hydrogen chloride)                                               chlorination of a saturated carbon               -30.0                        -29.4
CC(CO)CCCl + ClCl (chlorine) ⇌ CC(CCCl)C(O)Cl + Cl (hydrogen chloride)                                               chlorination of a saturated carbon               -34.1                        -32.9
CC(CO)CCCl + O (water) ⇌ CC(CO)CCO + Cl (hydrogen chloride)                                                          exchange of chlorine for hydroxyl                5.1                          6.2
CC(CO)CCCl ⇌ C=CC(C)CO + Cl (hydrogen chloride)                                                                      loss of hydrogen chloride                        13.6                         3.0
CC(CO)CCCl + C (methane) ⇌ CC(C)CCCl + CO (methanol)                                                                 exchange of groups with methane                  5.5                          3.5